Bond dissociation enthalpy by substituent, computed (gas phase, 298.15 K, machine-learned potential, ±0.02 eV)

substituent	molecule	product	bond dissociation enthalpy (eV)
methyl	Cc1cccc(Cc2ccccc2)n1	Cc1cc[c]c(Cc2ccccc2)n1 + [H]	4.898
formyl	O=Cc1cccc(Cc2ccccc2)n1	O=Cc1cc[c]c(Cc2ccccc2)n1 + [H]	4.913
methoxycarbonyl	COC(=O)c1cccc(Cc2ccccc2)n1	COC(=O)c1cc[c]c(Cc2ccccc2)n1 + [H]	4.905
hydroxymethyl	OCc1cccc(Cc2ccccc2)n1	OCc1cc[c]c(Cc2ccccc2)n1 + [H]	4.932
carbamoyl	NC(=O)c1cccc(Cc2ccccc2)n1	NC(=O)c1cc[c]c(Cc2ccccc2)n1 + [H]	4.931
cyano	N#Cc1cccc(Cc2ccccc2)n1	N#Cc1cc[c]c(Cc2ccccc2)n1 + [H]	4.923
methylsulfonyl	CS(=O)(=O)c1cccc(Cc2ccccc2)n1	CS(=O)(=O)c1cc[c]c(Cc2ccccc2)n1 + [H]	4.921
tert-butyl	CC(C)(C)c1cccc(Cc2ccccc2)n1	CC(C)(C)c1cc[c]c(Cc2ccccc2)n1 + [H]	4.905
cyclopropyl	c1ccc(Cc2cccc(C3CC3)n2)cc1	[c]1ccc(C2CC2)nc1Cc1ccccc1 + [H]	4.917
dimethylamino	CN(C)c1cccc(Cc2ccccc2)n1	CN(C)c1cc[c]c(Cc2ccccc2)n1 + [H]	4.953
methylthio	CSc1cccc(Cc2ccccc2)n1	CSc1cc[c]c(Cc2ccccc2)n1 + [H]	4.931
nitro	O=[N+]([O-])c1cccc(Cc2ccccc2)n1	O=[N+]([O-])c1cc[c]c(Cc2ccccc2)n1 + [H]	4.944
bromo	Brc1cccc(Cc2ccccc2)n1	Brc1cc[c]c(Cc2ccccc2)n1 + [H]	4.936
ethynyl	C#Cc1cccc(Cc2ccccc2)n1	C#Cc1cc[c]c(Cc2ccccc2)n1 + [H]	4.912
trifluoromethyl	FC(F)(F)c1cccc(Cc2ccccc2)n1	FC(F)(F)c1cc[c]c(Cc2ccccc2)n1 + [H]	4.922
ethyl	CCc1cccc(Cc2ccccc2)n1	CCc1cc[c]c(Cc2ccccc2)n1 + [H]	4.907
amino	Nc1cccc(Cc2ccccc2)n1	Nc1cc[c]c(Cc2ccccc2)n1 + [H]	4.956
chloro	Clc1cccc(Cc2ccccc2)n1	Clc1cc[c]c(Cc2ccccc2)n1 + [H]	4.943
mercapto	Sc1cccc(Cc2ccccc2)n1	Sc1cc[c]c(Cc2ccccc2)n1 + [H]	4.938
aminomethyl	NCc1cccc(Cc2ccccc2)n1	NCc1cc[c]c(Cc2ccccc2)n1 + [H]	4.909
methoxy	COc1cccc(Cc2ccccc2)n1	COc1cc[c]c(Cc2ccccc2)n1 + [H]	4.953
H	c1ccc(Cc2ccccn2)cc1 (2-benzylpyridine)	[c]1cccnc1Cc1ccccc1 + [H]	4.892
carboxy	O=C(O)c1cccc(Cc2ccccc2)n1	O=C(O)c1cc[c]c(Cc2ccccc2)n1 + [H]	4.947
vinyl	C=Cc1cccc(Cc2ccccc2)n1	C=Cc1cc[c]c(Cc2ccccc2)n1 + [H]	4.915
isopropyl	CC(C)c1cccc(Cc2ccccc2)n1	CC(C)c1cc[c]c(Cc2ccccc2)n1 + [H]	4.906
acetoxy	CC(=O)Oc1cccc(Cc2ccccc2)n1	CC(=O)Oc1cc[c]c(Cc2ccccc2)n1 + [H]	4.950
acetyl	CC(=O)c1cccc(Cc2ccccc2)n1	CC(=O)c1cc[c]c(Cc2ccccc2)n1 + [H]	4.907
acetamido	CC(=O)Nc1cccc(Cc2ccccc2)n1	CC(=O)Nc1cc[c]c(Cc2ccccc2)n1 + [H]	4.944
fluoro	Fc1cccc(Cc2ccccc2)n1	Fc1cc[c]c(Cc2ccccc2)n1 + [H]	4.961
hydroxy	Oc1cccc(Cc2ccccc2)n1	Oc1cc[c]c(Cc2ccccc2)n1 + [H]	4.966

substituent	molecule	product	bond dissociation enthalpy (eV)
mercapto	O=C(NCS)OCCl	[NH]C(=O)OCCl + [CH2]S	3.981
ethyl	CCCNC(=O)OCCl	[CH2]CC + [NH]C(=O)OCCl	4.193
aminomethyl	NCCNC(=O)OCCl	[CH2]CN + [NH]C(=O)OCCl	4.243
carbamoyl	NC(=O)CNC(=O)OCCl	[CH2]C(N)=O + [NH]C(=O)OCCl	4.121
methylsulfonyl	CS(=O)(=O)CNC(=O)OCCl	[CH2]S(C)(=O)=O + [NH]C(=O)OCCl	4.332
acetoxy	CC(=O)OCNC(=O)OCCl	[CH2]OC(C)=O + [NH]C(=O)OCCl	4.293
H	CNC(=O)OCCl	[CH3] + [NH]C(=O)OCCl	4.118
isopropyl	CC(C)CNC(=O)OCCl	[CH2]C(C)C + [NH]C(=O)OCCl	4.285
formyl	O=CCNC(=O)OCCl	[CH2]C=O + [NH]C(=O)OCCl	3.861
hydroxymethyl	O=C(NCCO)OCCl	[NH]C(=O)OCCl + [CH2]CO	4.204
methoxycarbonyl	COC(=O)CNC(=O)OCCl	[CH2]C(=O)OC + [NH]C(=O)OCCl	4.058
chloro	O=C(NCCl)OCCl	[NH]C(=O)OCCl + [CH2]Cl	4.174
cyclopropyl	O=C(NCC1CC1)OCCl	[NH]C(=O)OCCl + [CH2]C1CC1	4.066
acetamido	CC(=O)NCNC(=O)OCCl	[CH2]NC(C)=O + [NH]C(=O)OCCl	4.142
nitro	O=C(NC[N+](=O)[O-])OCCl	[NH]C(=O)OCCl + [CH2][N+](=O)[O-]	4.182
bromo	O=C(NCBr)OCCl	[NH]C(=O)OCCl + [CH2]Br	4.163
fluoro	O=C(NCF)OCCl	[NH]C(=O)OCCl + [CH2]F	4.329
cyano	N#CCNC(=O)OCCl	[CH2]C#N + [NH]C(=O)OCCl	3.729
phenyl	O=C(NCc1ccccc1)OCCl	[NH]C(=O)OCCl + [CH2]c1ccccc1	3.697
benzyl	O=C(NCCc1ccccc1)OCCl	[NH]C(=O)OCCl + [CH2]Cc1ccccc1	4.313
tert-butyl	CC(C)(C)CNC(=O)OCCl	[CH2]C(C)(C)C + [NH]C(=O)OCCl	4.320
carboxy	O=C(O)CNC(=O)OCCl	[CH2]C(=O)O + [NH]C(=O)OCCl	4.011
dimethylamino	CN(C)CNC(=O)OCCl	[CH2]N(C)C + [NH]C(=O)OCCl	3.997
amino	NCNC(=O)OCCl	[CH2]N + [NH]C(=O)OCCl	4.094
methoxy	COCNC(=O)OCCl	[CH2]OC + [NH]C(=O)OCCl	4.269
hydroxy	O=C(NCO)OCCl	[NH]C(=O)OCCl + [CH2]O	4.229
vinyl	C=CCNC(=O)OCCl	[CH2]C=C + [NH]C(=O)OCCl	3.531
acetyl	CC(=O)CNC(=O)OCCl	[CH2]C(C)=O + [NH]C(=O)OCCl	3.937
ethynyl	C#CCNC(=O)OCCl	C#C[CH2] + [NH]C(=O)OCCl	3.624
methyl	CCNC(=O)OCCl	[CH2]C + [NH]C(=O)OCCl	4.150
methylthio	CSCNC(=O)OCCl	[CH2]SC + [NH]C(=O)OCCl	3.952
trifluoromethyl	O=C(NCC(F)(F)F)OCCl	[NH]C(=O)OCCl + [CH2]C(F)(F)F	4.248